**Computed conformers (isolated molecules, atoms numbered as in the SMILES, hydrogens last, from a machine-learned potential, ±0.004 eV)**

CS(=O)(=O)[C@H]1CC[C@H]1c1ccc(C#N)cc1:

conformer: shape | energy above the lowest (eV)
1: C1-S2-C5-C6 -173°; C7-C8-C9-C10 -158° | 0.000
2: C1-S2-C5-C6 73°; C7-C8-C9-C10 22° | 0.061
3: C1-S2-C5-C6 -47°; C7-C8-C9-C10 -172° | 0.089
4: C1-S2-C5-C6 76°; C7-C8-C9-C10 -166° | 0.097
5: C1-S2-C5-C6 -58°; C7-C8-C9-C10 165° | 0.103

CS(=O)(=O)[C@H]1CC[C@@H]1c1ccc(C#N)cc1:

1: C1-S2-C5-C6 67°; C7-C8-C9-C10 30° | 0.000
2: C1-S2-C5-C6 -176°; C7-C8-C9-C10 -52° | 0.021
3: C1-S2-C5-C6 -60°; C7-C8-C9-C10 -144° | 0.092
4: C1-S2-C5-C6 76°; C7-C8-C9-C10 -20° | 0.092
5: C1-S2-C5-C6 -49°; C7-C8-C9-C10 -49° | 0.148

CS(=O)(=O)[C@H]1CC[C@H]1c1ccc(F)cc1:

1: C1-S2-C5-C6 -171°; C7-C8-C9-C10 -157° | 0.000
2: C1-S2-C5-C6 -48°; C7-C8-C9-C10 10° | 0.085
3: C1-S2-C5-C6 73°; C7-C8-C9-C10 -156° | 0.089
4: C1-S2-C5-C6 -59°; C7-C8-C9-C10 165° | 0.110
5: C1-S2-C5-C6 77°; C7-C8-C9-C10 -165° | 0.127

CS(=O)(=O)[C@H]1CC[C@@H]1c1ccc(F)cc1:

1: C1-S2-C5-C6 -175°; C7-C8-C9-C10 -51° | 0.000
2: C1-S2-C5-C6 66°; C7-C8-C9-C10 -153° | 0.007
3: C1-S2-C5-C6 -60°; C7-C8-C9-C10 -143° | 0.089
4: C1-S2-C5-C6 76°; C7-C8-C9-C10 -20° | 0.090
5: C1-S2-C5-C6 -50°; C7-C8-C9-C10 159° | 0.170